Conformers, computed (isolated molecules, atoms numbered as in the SMILES, hydrogens last, machine-learned potential, ±0.1 kcal/mol)

NC(=O)[C@@H]1CN[C@@H]2NCCCC[C@@H]21

conformer: shape, relative energy (kcal/mol)
1: H14-N1-C2-O3 -1°; N1-C2-C4-C5 -134°; hydrogen bond N8-H···O3 2.27 Å, 0.00
2: H14-N1-C2-O3 -168°; N1-C2-C4-C5 36°; hydrogen bond N1-H···N6 2.13 Å, 1.35
3: H14-N1-C2-O3 177°; N1-C2-C4-C5 -169°, 2.99

NC(=O)[C@@H]1CN[C@@H]2NCCCC[C@H]21

1: H14-N1-C2-O3 4°; N1-C2-C4-C5 45°; hydrogen bond N1-H···N6 2.19 Å, 0.00
2: H14-N1-C2-O3 -5°; N1-C2-C4-C5 44°; hydrogen bond N1-H···N6 2.20 Å, 2.02
3: H14-N1-C2-O3 -3°; N1-C2-C4-C5 -115°, 2.63
4: H14-N1-C2-O3 -178°; N1-C2-C4-C5 -122°, 3.46
5: H14-N1-C2-O3 -7°; N1-C2-C4-C5 -176°, 3.72

NC(=O)[C@@H]1CN[C@H]2NCCCC[C@H]21

1: H14-N1-C2-O3 -175°; N1-C2-C4-C5 40°; hydrogen bond N1-H···N6 2.16 Å, 0.00
2: H14-N1-C2-O3 177°; N1-C2-C4-C5 -130°, 0.50
3: H14-N1-C2-O3 -176°; N1-C2-C4-C5 -119°, 1.27